## Computed bonds broken and formed (gas phase, 298.15 K, bond dissociation enthalpies in kcal/mol, from a machine-learned potential, ±0.6 kcal/mol)

CC(=O)Oc1cc2ccc(C)cc2o1 + Br (hydrogen bromide) -> CBr (bromomethane) + Cc1ccc2cc(OC=O)oc2c1; broken C-C in CC(=O)Oc1cc2ccc(C)cc2o1 95.5, Br-H in Br (hydrogen bromide) 87.2; formed C-Br in CBr (bromomethane) 70.2, C-H in Cc1ccc2cc(OC=O)oc2c1 99.7; ΔH 182.7 - 169.9 = 12.8 kcal/mol

CC(=O)OCNc1cccc(C#N)c1 + O (water) -> CC(=O)OCO + N#Cc1cccc(N)c1; broken C-N in CC(=O)OCNc1cccc(C#N)c1 80.1, O-H in O (water) 118.6; formed C-O in CC(=O)OCO 100.7, N-H in N#Cc1cccc(N)c1 92.9; ΔH 198.7 - 193.6 = 5.1 kcal/mol

CC(=O)CC=CCC(F)(F)F + ClCl (chlorine) -> Cl (hydrogen chloride) + CC(=O)CC(Cl)=CCC(F)(F)F; broken H-C in CC(=O)CC=CCC(F)(F)F 109.5, Cl-Cl in ClCl (chlorine) 57.8; formed H-Cl in Cl (hydrogen chloride) 103.0, C-Cl in CC(=O)CC(Cl)=CCC(F)(F)F 94.6; ΔH 167.3 - 197.6 = -30.3 kcal/mol